Geometry of CCOCOCCC#N, C6H11NO2, computed (gas phase, Å, at the energy minimum):

Rotational constants (GHz): 2.097, 1.100, 0.793

20
CCOCOCCC#N
C -1.23 -2.31 -0.25
H -1.24 0.71 -0.08
O 0.74 1.32 -0.02
C -0.89 2.40 -1.37
C -0.65 1.63 -0.09
H 0.02 -3.15 1.21
H -0.60 1.80 -2.23
C 0.11 -2.70 0.22
O 0.53 -0.62 1.25
H -0.30 3.32 -1.37
H -1.94 2.66 -1.46
C 1.09 0.67 1.16
H 1.08 -1.01 -0.70
H 2.04 -1.84 0.55
H 0.71 1.20 2.04
N -2.26 -1.97 -0.62
H 2.18 0.62 1.17
H 0.50 -3.46 -0.46
C 1.04 -1.51 0.27
H -0.93 2.23 0.78